Calculated positions (Å), relaxed molecules. Atoms in the order of the SMILES, hydrogens last

atom,x (Å),y (Å),z (Å)
Br1,2.000,0.199,-3.390
C2,1.220,-1.269,-2.342
C3,2.297,-1.929,-1.497
C4,2.462,-0.999,-0.284
C5,1.162,-0.162,-0.198
C6,0.507,-0.207,1.183
C7,-0.779,0.570,1.237
C8,-0.763,1.966,1.219
C9,-1.948,2.693,1.219
C10,-3.172,2.032,1.236
C11,-3.202,0.643,1.258
C12,-2.012,-0.079,1.259
C13,0.257,-0.712,-1.310
H14,0.766,-1.916,-3.086
H15,3.220,-2.105,-2.044
H16,1.905,-2.899,-1.181
H17,3.325,-0.348,-0.415
H18,2.625,-1.573,0.629
H19,1.392,0.879,-0.433
H20,0.316,-1.250,1.449
H21,1.210,0.189,1.921
H22,0.185,2.487,1.205
H23,-1.917,3.773,1.205
H24,-4.095,2.596,1.237
H25,-4.148,0.121,1.276
H26,-2.041,-1.162,1.280
H27,-0.439,0.021,-1.709
H28,-0.328,-1.556,-0.926

SMILES: Br[C@H]1CC[C@H](Cc2ccccc2)C1


atom,x (Å),y (Å),z (Å)
N1,-3.545,-0.250,-0.375
C2,-2.985,-0.217,-1.599
O3,-3.597,-0.272,-2.648
C4,-1.481,-0.099,-1.586
C5,-0.795,-0.043,-2.789
C6,0.584,0.067,-2.697
N7,1.224,0.112,-1.530
C8,0.470,0.047,-0.427
C9,1.176,0.088,0.875
C10,2.564,0.183,0.930
C11,3.183,0.213,2.172
N12,2.527,0.156,3.335
C13,1.196,0.066,3.269
C14,0.480,0.029,2.080
N15,-0.863,-0.056,-0.406
H16,-2.956,-0.217,0.436
H17,-4.539,-0.343,-0.297
H18,-1.328,-0.083,-3.725
H19,1.201,0.120,-3.584
H20,3.140,0.235,0.020
H21,4.261,0.286,2.238
H22,0.676,0.022,4.216
H23,-0.596,-0.044,2.089

SMILES: NC(=O)c1ccnc(-c2ccncc2)n1


atom,x (Å),y (Å),z (Å)
C1,1.027,1.464,0.849
S2,0.532,1.476,-0.844
O3,1.566,2.079,-1.626
O4,-0.816,1.943,-0.922
C5,0.531,-0.267,-1.297
C6,-0.365,-1.049,-0.468
C7,-1.097,-1.653,0.267
N8,-1.950,-2.339,1.137
O9,-1.894,-2.021,2.317
O10,-2.675,-3.191,0.648
H11,1.039,2.508,1.151
H12,0.300,0.908,1.433
H13,2.022,1.038,0.928
H14,1.556,-0.628,-1.228
H15,0.224,-0.268,-2.343

SMILES: CS(=O)(=O)CC#C[N+](=O)[O-]


atom,x (Å),y (Å),z (Å)
C1,-2.512,0.455,2.084
O2,-1.433,-0.112,1.360
C3,-0.281,0.602,1.445
C4,0.842,0.255,0.811
C5,1.002,-0.928,-0.066
C6,-0.039,-1.269,-1.093
C7,1.299,-0.743,-1.536
C8,1.358,0.630,-2.107
F9,2.614,1.195,-1.885
H10,-3.358,-0.212,1.956
H11,-2.270,0.533,3.145
H12,-2.766,1.443,1.696
H13,-0.322,1.485,2.073
H14,1.700,0.895,0.970
H15,1.509,-1.772,0.385
H16,-0.262,-2.308,-1.276
H17,-0.885,-0.601,-1.160
H18,1.983,-1.452,-1.982
H19,0.621,1.280,-1.635
H20,1.198,0.623,-3.185

SMILES: CO/C=C\[C@H]1C[C@H]1CF


atom,x (Å),y (Å),z (Å)
N1,-2.311,4.636,-1.662
C2,-1.777,3.619,-1.515
C3,-1.116,2.360,-1.331
C4,-1.809,1.172,-1.559
C5,-1.163,-0.044,-1.380
C6,0.170,-0.089,-0.977
C7,0.873,-1.405,-0.755
C8,1.187,-1.581,0.714
O9,2.356,-1.463,1.112
C10,0.092,-1.844,1.613
C11,0.362,-1.962,2.939
O12,1.552,-1.861,3.466
Cl13,-0.879,-2.264,4.078
C14,0.853,1.107,-0.749
C15,0.220,2.326,-0.924
H16,-2.842,1.206,-1.874
H17,-1.700,-0.965,-1.561
H18,0.238,-2.225,-1.090
H19,1.814,-1.438,-1.299
H20,-0.919,-1.930,1.253
H21,2.160,-1.683,2.684
H22,1.887,1.078,-0.430
H23,0.748,3.252,-0.751

SMILES: N#Cc1ccc(CC(=O)/C=C(\O)Cl)cc1


atom,x (Å),y (Å),z (Å)
C1,-0.974,-3.563,0.518
S2,-1.739,-2.203,1.412
C3,-2.241,-1.178,0.002
C4,-1.102,-0.677,-0.846
C5,-0.978,-1.210,-2.052
O6,-0.884,-1.684,-3.107
C7,-0.146,0.344,-0.404
C8,0.902,0.766,-1.237
C9,1.793,1.739,-0.828
C10,1.637,2.299,0.432
N11,2.575,3.331,0.873
O12,3.473,3.646,0.105
O13,2.407,3.816,1.983
C14,0.618,1.906,1.283
C15,-0.269,0.925,0.862
H16,-1.698,-4.062,-0.124
H17,-0.616,-4.267,1.264
H18,-0.130,-3.210,-0.070
H19,-2.947,-1.743,-0.609
H20,-2.787,-0.338,0.430
H21,1.022,0.328,-2.221
H22,2.600,2.069,-1.463
H23,0.531,2.359,2.257
H24,-1.049,0.604,1.536

SMILES: CSCC(=C=O)c1ccc([N+](=O)[O-])cc1